**Electron affinities of radicals (calculated, isolated molecules, 298.15 K, ±1.9 kJ/mol)**

radical: anion; electron affinity (kJ/mol)
CCC=C[CH]C(=O)OC: CCC=C[CH-]C(=O)OC; 158
CS[CH]C(=O)NCF: CS[CH-]C(=O)NCF; 199
[O]c1ccc(CCO)s1: [O-]c1ccc(CCO)s1; 213
[O]CCc1ccc(O)s1: [O-]CCc1ccc(O)s1; 229
NCCC(O)C(O)[S]: NCCC(O)C(O)[S-]; 271
NCCC([O])C(O)S: NCCC([O-])C(O)S; 283
C1=C[N]N=C1: c1cn[n-]c1; 285
CSCC(=O)[N]CF: CSCC(=O)[N-]CF; 313